Vibrations, calculated (isolated molecules, harmonic)

CC(=O)C(=O)C[SiH3], C4H8O2Si:

Frequencies (harmonic, cm-1): 45, 59, 92, 124, 141, 254, 365, 384, 506, 513, 556, 606, 639, 731, 783, 879, 935, 962, 964, 970, 1031, 1079, 1158, 1180, 1314, 1402, 1437, 1466, 1472, 1748, 1768, 2264, 2272, 2273, 3058, 3072, 3129, 3143, 3175
Zero-point energy: 68.5 kcal/mol
Entropy at 298.15 K (vibrations below 60 cm^-1 counted as 60): 396.9 J/(mol K)
Rotational constants (GHz): 3.559, 1.389, 1.149

CC(=O)N[C@@H](N)C(=O)NCc1ccc(C)cc1, C12H17N3O2:

Frequencies (harmonic, cm-1): 11, 22, 27, 35, 42, 66, 98, 105, 114, 143, 199, 232, 273, 280, 326, 337, 372, 385, 413, 415, 470, 488, 521, 550, 565, 600, 650, 650, 656, 708, 722, 761, 777, 827, 856, 861, 868, 923, 966, 987, 993, 998, 1014, 1031, 1042, 1060, 1064, 1065, 1127, 1132, 1177, 1203, 1209, 1234, 1245, 1253, 1268, 1282, 1330, 1354, 1370, 1390, 1404, 1418, 1418, 1446, 1478, 1483, 1494, 1497, 1502, 1532, 1555, 1575, 1624, 1665, 1674, 1730, 1740, 3039, 3045, 3057, 3071, 3106, 3128, 3129, 3134, 3162, 3162, 3171, 3180, 3191, 3490, 3574, 3587, 3590
Zero-point energy: 179.0 kcal/mol
Entropy at 298.15 K (vibrations below 60 cm^-1 counted as 60): 572.2 J/(mol K)
Rotational constants (GHz): 0.962, 0.189, 0.180

C#CCC(=O)N(C)c1c(/C=N/O)n[nH]c1Sc1c[nH]nn1, C11H11N7O2S:

Frequencies (harmonic, cm-1): 30, 33, 42, 57, 68, 76, 90, 107, 117, 132, 137, 154, 183, 211, 249, 262, 291, 299, 320, 340, 373, 379, 413, 418, 452, 469, 499, 514, 520, 542, 593, 604, 628, 645, 659, 678, 694, 732, 735, 761, 830, 854, 919, 947, 958, 982, 987, 993, 1003, 1019, 1044, 1093, 1132, 1156, 1158, 1190, 1215, 1232, 1265, 1271, 1289, 1317, 1319, 1327, 1395, 1415, 1421, 1455, 1470, 1480, 1496, 1507, 1516, 1543, 1547, 1593, 1686, 1718, 2181, 3044, 3057, 3122, 3123, 3144, 3172, 3286, 3462, 3661, 3665, 3839
Zero-point energy: 144.4 kcal/mol
Entropy at 298.15 K (vibrations below 60 cm^-1 counted as 60): 619.2 J/(mol K)
Rotational constants (GHz): 0.453, 0.228, 0.219

C#CCC(=O)N(C)c1c(/C=N\O)n[nH]c1Sc1c[nH]nn1, C11H11N7O2S:

Frequencies (harmonic, cm-1): 21, 29, 41, 58, 63, 84, 89, 93, 111, 126, 134, 152, 180, 214, 257, 278, 288, 303, 318, 331, 372, 397, 428, 443, 473, 486, 505, 525, 562, 597, 608, 631, 653, 656, 662, 681, 711, 734, 762, 774, 830, 856, 907, 917, 940, 952, 980, 985, 1003, 1008, 1045, 1088, 1128, 1152, 1156, 1195, 1215, 1234, 1271, 1287, 1312, 1317, 1324, 1338, 1366, 1397, 1417, 1454, 1465, 1467, 1480, 1506, 1512, 1519, 1542, 1584, 1713, 1721, 2182, 3041, 3064, 3120, 3125, 3173, 3196, 3293, 3464, 3653, 3658, 3837
Zero-point energy: 144.7 kcal/mol
Entropy at 298.15 K (vibrations below 60 cm^-1 counted as 60): 617.1 J/(mol K)
Rotational constants (GHz): 0.460, 0.264, 0.226

COC(=O)c1coc([N+](=O)[O-])n1, C5H4N2O5:

Frequencies (harmonic, cm-1): 37, 61, 100, 101, 148, 179, 233, 290, 324, 331, 454, 498, 589, 617, 645, 767, 784, 819, 842, 850, 962, 984, 1034, 1150, 1177, 1186, 1223, 1267, 1330, 1358, 1404, 1480, 1498, 1506, 1594, 1616, 1624, 1784, 3071, 3155, 3192, 3311
Zero-point energy: 65.2 kcal/mol
Entropy at 298.15 K (vibrations below 60 cm^-1 counted as 60): 431.6 J/(mol K)
Rotational constants (GHz): 2.558, 0.495, 0.416

O=[N+]([O-])/C=C/C(F)(F)F, C3H2F3NO2:

Frequencies (harmonic, cm-1): 40, 109, 139, 142, 268, 353, 403, 504, 562, 592, 663, 718, 761, 888, 893, 977, 983, 1172, 1203, 1277, 1293, 1341, 1389, 1605, 1734, 3227, 3268
Zero-point energy: 37.9 kcal/mol
Entropy at 298.15 K (vibrations below 60 cm^-1 counted as 60): 378.1 J/(mol K)
Rotational constants (GHz): 3.865, 0.790, 0.741